Heats of reaction (calculated, isolated molecules, 298.15 K, from a machine-learned potential, ±3 kJ/mol):

reaction,type,reaction enthalpy (kJ/mol),Gibbs energy of reaction (kJ/mol)
C[N+]([O-])=CCc1ccccc1 + C = C=[N+](C)[O-] + CCc1ccccc1,exchange of groups with methane,34.2,24.3
C[N+]([O-])=CCc1ccccc1 + ClCl = C[N+]([O-])=CCc1ccc(Cl)cc1 + Cl,chlorination of the aromatic ring,-123.8,-121.3
C[N+]([O-])=CCc1ccccc1 + O[N+](=O)[O-] = C[N+]([O-])=CCc1ccccc1[N+](=O)[O-] + O,nitration of the aromatic ring with nitric acid,-125.6,-117.7
C[N+]([O-])=CCc1ccccc1 + O[N+](=O)[O-] = C[N+]([O-])=CCc1cccc([N+](=O)[O-])c1 + O,nitration of the aromatic ring with nitric acid,-130.6,-123.6
C[N+]([O-])=CCc1ccccc1 + ClCl = C[N+]([O-])=CC(Cl)c1ccccc1 + Cl,chlorination of a saturated carbon,-115.0,-112.8
C[N+]([O-])=CCc1ccccc1 + ClCl = C[N+]([O-])=CCc1cccc(Cl)c1 + Cl,chlorination of the aromatic ring,-124.2,-121.5
C[N+]([O-])=CCc1ccccc1 + ClCl = [O-][N+](=CCc1ccccc1)CCl + Cl,chlorination of a saturated carbon,-106.5,-103.3
C[N+]([O-])=CCc1ccccc1 + C = CC=[N+](C)[O-] + Cc1ccccc1,exchange of groups with methane,9.6,-3.7